## Calculated binding of pairs of molecules (isolated molecules, best geometry found, against the relaxed molecules far apart, ±0.004 eV)

{"pair": "OC/C=N/CO with toluene, Cc1ccccc1", "energy_gained_on_contact_ev": 0.379, "closest_contact": "H···C 2.40 Å"}
{"pair": "O=S(=O)(O)CCl with methanethiol, CS", "energy_gained_on_contact_ev": 0.455, "closest_contact": "H···S 2.14 Å"}